## Computed conformers (isolated molecules, atoms numbered as in the SMILES, hydrogens last, machine-learned potential, ±0.4 kJ/mol)

### CS(=O)(=O)[C@H]1CO[C@H](S(C)(=O)=O)C1

| conformer | shape | ΔE (kJ/mol) |
| --- | --- | --- |
| 1 | C1-S2-C5-C6 176°; O7-C8-S9-C10 56° | 0.00 |
| 2 | C1-S2-C5-C6 68°; O7-C8-S9-C10 57° | 2.09 |
| 3 | C1-S2-C5-C6 -58°; O7-C8-S9-C10 56° | 2.18 |
| 4 | C1-S2-C5-C6 167°; O7-C8-S9-C10 57° | 4.02 |
| 5 | C1-S2-C5-C6 -57°; O7-C8-S9-C10 175° | 19.36 |

### CS(=O)(=O)[C@H]1CO[C@@H](S(C)(=O)=O)C1

| conformer | shape | ΔE (kJ/mol) |
| --- | --- | --- |
| 1 | C1-S2-C5-C6 -63°; O7-C8-S9-C10 -55° | 0.00 |
| 2 | C1-S2-C5-C6 -57°; O7-C8-S9-C10 -53° | 4.82 |
| 3 | C1-S2-C5-C6 -179°; O7-C8-S9-C10 -57° | 8.99 |
| 4 | C1-S2-C5-C6 65°; O7-C8-S9-C10 -59° | 10.35 |